Relaxed molecules: calculated positions (Å); atoms in the order of the SMILES, hydrogens last

## CS/C=C/C(=O)OCC(N)=O

20
CS/C=C/C(=O)OCC(N)=O
C 4.050 2.210 1.371
S 2.272 2.495 1.449
C 1.703 1.084 0.631
C 0.411 0.801 0.416
C 0.071 -0.437 -0.298
O 0.850 -1.247 -0.732
O -1.271 -0.571 -0.417
C -1.691 -1.755 -1.101
C -3.201 -1.854 -1.105
N -3.869 -0.880 -0.451
O -3.736 -2.784 -1.675
H 4.321 1.315 1.922
H 4.380 2.139 0.339
H 4.519 3.073 1.837
H 2.452 0.388 0.268
H -0.393 1.442 0.746
H -1.338 -1.744 -2.130
H -1.283 -2.638 -0.614
H -4.871 -0.913 -0.445
H -3.378 -0.125 -0.012

Bonds of each atom but hydrogen, with their lengths:
C1: S2 1.802, H12 1.085, H13 1.086, H14 1.087
S2: C1 1.802, C3 1.727
C3: S2 1.727, C4 1.340, H15 1.085
C4: C3 1.340, C5 1.469, H16 1.080
C5: C4 1.469, O6 1.205, O7 1.354
O6: C5 1.205
O7: C5 1.354, C8 1.430
C8: O7 1.430, C9 1.513, H17 1.088, H18 1.088
C9: C8 1.513, N10 1.350, O11 1.215
N10: C9 1.350, H19 1.003, H20 1.002
O11: C9 1.215

C3=C4 E: S2 and C5 on opposite sides

## C#CC[C@H]1CCC=C[C@@H]1CCO

28
C#CC[C@H]1CCC=C[C@@H]1CCO
C -3.051 1.675 -0.563
C -2.031 1.642 0.082
C -0.763 1.567 0.808
C 0.272 0.735 0.036
C 1.665 0.874 0.648
C 1.724 0.324 2.068
C 1.079 -1.028 2.144
C 0.257 -1.496 1.202
C -0.163 -0.738 -0.025
C 0.302 -1.457 -1.295
C -0.301 -0.892 -2.576
O -1.719 -0.866 -2.554
H -3.962 1.724 -1.106
H -0.941 1.127 1.792
H -0.385 2.578 0.969
H 0.305 1.139 -0.977
H 1.976 1.920 0.628
H 2.372 0.319 0.027
H 2.761 0.257 2.398
H 1.233 1.009 2.766
H 1.299 -1.643 3.009
H -0.159 -2.490 1.312
H -1.258 -0.765 -0.045
H 0.024 -2.510 -1.216
H 1.393 -1.419 -1.371
H 0.094 0.106 -2.784
H -0.025 -1.527 -3.416
H -1.999 -0.159 -1.966

Bonds of each atom but hydrogen, with their lengths:
C1: C2 1.207, H13 1.062
C2: C1 1.207, C3 1.463
C3: C2 1.463, C4 1.536, H14 1.092, H15 1.091
C4: C3 1.536, C5 1.528, C9 1.537, H16 1.091
C5: C4 1.528, C6 1.524, H17 1.091, H18 1.092
C6: C5 1.524, C7 1.500, H19 1.090, H20 1.094
C7: C6 1.500, C8 1.335, H21 1.084
C8: C7 1.335, C9 1.502, H22 1.083
C9: C4 1.537, C8 1.502, C10 1.532, H23 1.096
C10: C9 1.532, C11 1.524, H24 1.092, H25 1.094
C11: C10 1.524, O12 1.418, H26 1.093, H27 1.089
O12: C11 1.418, H28 0.961

## C=CC[C@@H]1CC[C@H](CC(=O)O)CC1

31
C=CC[C@@H]1CC[C@H](CC(=O)O)CC1
C -3.056 0.509 3.121
C -1.766 0.176 3.125
C -0.713 0.835 2.291
C -0.013 -0.122 1.326
C 1.157 0.568 0.632
C 1.867 -0.356 -0.354
C 0.912 -0.949 -1.394
C 0.433 0.096 -2.396
C 1.517 0.561 -3.330
O 2.582 0.032 -3.504
O 1.146 1.671 -4.005
C -0.267 -1.620 -0.689
C -0.978 -0.687 0.288
H -3.424 1.310 2.493
H -3.774 -0.003 3.746
H -1.432 -0.635 3.767
H -1.159 1.656 1.723
H 0.042 1.275 2.950
H 0.388 -0.964 1.906
H 0.782 1.458 0.115
H 1.870 0.927 1.377
H 2.319 -1.181 0.203
H 2.684 0.166 -0.852
H 1.456 -1.706 -1.963
H 0.003 0.975 -1.917
H -0.360 -0.316 -3.028
H 1.878 1.880 -4.599
H 0.110 -2.484 -0.134
H -0.974 -2.006 -1.428
H -1.438 0.148 -0.254
H -1.794 -1.215 0.781

Bonds of each atom but hydrogen, with their lengths:
C1: C2 1.332, H14 1.082, H15 1.081
C2: C1 1.332, C3 1.496, H16 1.087
C3: C2 1.496, C4 1.529, H17 1.093, H18 1.094
C4: C3 1.529, C5 1.525, C13 1.526, H19 1.098
C5: C4 1.525, C6 1.526, H20 1.095, H21 1.092
C6: C5 1.526, C7 1.531, H22 1.093, H23 1.090
C7: C6 1.531, C8 1.525, C12 1.529, H24 1.092
C8: C7 1.525, C9 1.505, H25 1.089, H26 1.095
C9: C8 1.505, O10 1.202, O11 1.351
O10: C9 1.202
O11: C9 1.351, H27 0.966
C12: C7 1.529, C13 1.527, H28 1.094, H29 1.093
C13: C4 1.526, C12 1.527, H30 1.097, H31 1.090

C7 [C@H]: H24, C8, C12 anticlockwise seen from C6

## CC(C)[C@H]1CC[C@@H](CC#N)C1=O

27
CC(C)[C@H]1CC[C@@H](CC#N)C1=O
C -1.136 -0.112 1.642
C 0.231 0.562 1.692
C 1.034 0.065 2.887
C 1.031 0.389 0.392
C 1.198 -1.053 -0.120
C 0.197 -1.207 -1.279
C 0.195 0.167 -1.942
C -0.990 0.532 -2.829
C -2.265 0.322 -2.142
N -3.254 0.128 -1.576
C 0.357 1.120 -0.762
O -0.019 2.266 -0.750
H -1.679 0.078 2.567
H -1.040 -1.194 1.539
H -1.749 0.256 0.819
H 0.074 1.638 1.802
H 1.234 -1.005 2.812
H 1.991 0.582 2.965
H 0.484 0.232 3.813
H 2.003 0.866 0.545
H 1.032 -1.794 0.660
H 2.211 -1.201 -0.494
H -0.801 -1.422 -0.890
H 0.469 -2.007 -1.964
H 1.108 0.275 -2.539
H -0.922 1.583 -3.107
H -0.990 -0.065 -3.741

Bonds of each atom but hydrogen, with their lengths:
C1: C2 1.525, H13 1.089, H14 1.091, H15 1.090
C2: C1 1.525, C3 1.523, C4 1.536, H16 1.093
C3: C2 1.523, H17 1.091, H18 1.091, H19 1.090
C4: C2 1.536, C5 1.539, C11 1.523, H20 1.093
C5: C4 1.539, C6 1.539, H21 1.089, H22 1.090
C6: C5 1.539, C7 1.526, H23 1.092, H24 1.088
C7: C6 1.526, C8 1.525, C11 1.525, H25 1.096
C8: C7 1.525, C9 1.463, H26 1.089, H27 1.090
C9: C8 1.463, N10 1.156
N10: C9 1.156
C11: C4 1.523, C7 1.525, O12 1.206
O12: C11 1.206

C7 [C@@H]: H25, C8, C11 clockwise seen from C6

## N=C/C=C/CO

13
N=C/C=C/CO
N -0.343 -1.871 -2.263
C -0.474 -1.557 -1.031
C -0.068 -0.243 -0.548
C -0.188 0.103 0.737
C 0.218 1.424 1.312
O 0.848 2.288 0.391
H -0.673 -2.820 -2.422
H -0.885 -2.240 -0.282
H 0.324 0.446 -1.284
H -0.601 -0.610 1.445
H -0.668 1.954 1.663
H 0.851 1.253 2.188
H 1.658 1.870 0.094

Bonds of each atom but hydrogen, with their lengths:
N1: C2 1.278, H7 1.017
C2: N1 1.278, C3 1.458, H8 1.094
C3: C2 1.458, C4 1.336, H9 1.082
C4: C3 1.336, C5 1.497, H10 1.086
C5: C4 1.497, O6 1.411, H11 1.090, H12 1.094
O6: C5 1.411, H13 0.959

C3=C4 E: C2 and C5 on opposite sides

## FC/C=C\[C@H]1C[C@@H]1S

17
FC/C=C\[C@H]1C[C@@H]1S
F 0.103 -1.899 -3.108
C -0.025 -0.677 -2.453
C 1.106 -0.503 -1.501
C 1.002 -0.240 -0.195
C -0.236 -0.073 0.584
C -0.229 -0.456 2.042
C -0.258 0.991 1.660
S -1.760 1.875 2.008
H -0.013 0.094 -3.223
H -0.994 -0.670 -1.960
H 2.093 -0.601 -1.936
H 1.921 -0.129 0.372
H -1.176 -0.213 0.072
H -1.136 -0.882 2.444
H 0.691 -0.845 2.455
H 0.655 1.551 1.803
H -1.742 2.676 0.936

Bonds of each atom but hydrogen, with their lengths:
F1: C2 1.392
C2: F1 1.392, C3 1.489, H9 1.090, H10 1.087
C3: C2 1.489, C4 1.336, H11 1.083
C4: C3 1.336, C5 1.472, H12 1.086
C5: C4 1.472, C6 1.507, C7 1.513, H13 1.080
C6: C5 1.507, C7 1.497, H14 1.080, H15 1.081
C7: C5 1.513, C6 1.497, S8 1.777, H16 1.081
S8: C7 1.777, H17 1.338

C3=C4 Z: C2 and C5 on the same side

## COC(=O)CC(=O)C(=O)COc1ccccc1

29
COC(=O)CC(=O)C(=O)COc1ccccc1
C 2.467 2.493 -2.141
O 2.149 1.253 -2.790
C 1.885 0.247 -1.961
O 1.921 0.329 -0.756
C 1.553 -1.025 -2.699
C 1.039 -2.036 -1.707
O 1.552 -3.109 -1.504
C -0.236 -1.635 -0.960
O -1.003 -0.853 -1.462
C -0.449 -2.312 0.376
O -1.636 -1.922 1.001
C -1.665 -0.690 1.601
C -2.854 -0.384 2.262
C -2.985 0.828 2.920
C -1.933 1.742 2.930
C -0.758 1.429 2.267
C -0.611 0.215 1.596
H 3.337 2.371 -1.502
H 1.623 2.826 -1.543
H 2.671 3.193 -2.943
H 0.795 -0.809 -3.451
H 2.443 -1.414 -3.189
H -0.513 -3.386 0.204
H 0.434 -2.138 1.000
H -3.658 -1.107 2.243
H -3.910 1.058 3.429
H -2.036 2.685 3.446
H 0.065 2.130 2.260
H 0.311 0.018 1.069

Bonds of each atom but hydrogen, with their lengths:
C1: O2 1.435, H18 1.086, H19 1.087, H20 1.084
O2: C1 1.435, C3 1.330
C3: O2 1.330, O4 1.208, C5 1.508
O4: C3 1.208
C5: C3 1.508, C6 1.507, H21 1.089, H22 1.088
C6: C5 1.507, O7 1.207, C8 1.531
O7: C6 1.207
C8: C6 1.531, O9 1.205, C10 1.513
O9: C8 1.205
C10: C8 1.513, O11 1.397, H23 1.090, H24 1.095
O11: C10 1.397, C12 1.371
C12: O11 1.371, C13 1.394, C17 1.389
C13: C12 1.394, C14 1.385, H25 1.081
C14: C13 1.385, C15 1.394, H26 1.081
C15: C14 1.394, C16 1.385, H27 1.080
C16: C15 1.385, C17 1.395, H28 1.081
C17: C12 1.389, C16 1.395, H29 1.080

## FC(F)(F)c1cccc(/C=C\CCl)c1

22
FC(F)(F)c1cccc(/C=C\CCl)c1
F -1.170 1.236 -3.586
C -1.484 1.894 -2.466
F -0.783 3.037 -2.478
F -2.775 2.232 -2.548
C -1.195 1.085 -1.235
C -1.918 1.324 -0.072
C -1.621 0.594 1.071
C -0.603 -0.354 1.057
C 0.140 -0.582 -0.105
C 1.221 -1.580 -0.167
C 2.137 -1.837 0.775
C 2.295 -1.100 2.056
Cl 1.640 -2.052 3.439
C -0.182 0.137 -1.259
H -2.711 2.057 -0.067
H -2.192 0.753 1.974
H -0.407 -0.941 1.943
H 1.280 -2.144 -1.090
H 2.855 -2.625 0.591
H 3.341 -0.937 2.289
H 1.768 -0.151 2.057
H 0.365 -0.044 -2.174

Bonds of each atom but hydrogen, with their lengths:
F1: C2 1.336
C2: F1 1.336, F3 1.341, F4 1.337, C5 1.501
F3: C2 1.341
F4: C2 1.337
C5: C2 1.501, C6 1.390, C14 1.388
C6: C5 1.390, C7 1.388, H15 1.080
C7: C6 1.388, C8 1.391, H16 1.080
C8: C7 1.391, C9 1.398, H17 1.081
C9: C8 1.398, C10 1.473, C14 1.397
C10: C9 1.473, C11 1.339, H18 1.083
C11: C10 1.339, C12 1.486, H19 1.082
C12: C11 1.486, Cl13 1.802, H20 1.084, H21 1.086
Cl13: C12 1.802
C14: C5 1.388, C9 1.397, H22 1.081

C10=C11 Z: C9 and C12 on the same side